Relaxed molecules: calculated positions (Å); atoms in the order of the SMILES, hydrogens last

**C1=CN(c2ccco2)C=CN1**

Double bonds: C1=C2, C9=C10
Aromatic bonds: C4:C5, C4:O8, C5:C6, C6:C7, C7:O8

atom x y z
C1 1.101 1.414 1.900
C2 0.786 1.168 0.627
N3 0.157 -0.047 0.280
C4 -0.129 -0.305 -1.036
C5 0.257 0.287 -2.203
C6 -0.366 -0.485 -3.240
C7 -1.070 -1.465 -2.635
O8 -0.934 -1.367 -1.268
C9 -0.555 -0.670 1.330
C10 -0.228 -0.408 2.597
N11 0.846 0.460 2.909
H12 1.566 2.340 2.197
H13 0.968 1.876 -0.162
H14 0.906 1.135 -2.320
H15 -0.292 -0.323 -4.300
H16 -1.688 -2.270 -2.981
H17 -1.348 -1.342 1.056
H18 -0.754 -0.862 3.420
H19 0.776 0.863 3.828

**COC[C@@H]1CC[C@H](C(C)=O)C1=O**

Double bonds: C8=O10, C11=O12

atom x y z
C1 2.895 -0.687 1.325
O2 1.578 -0.653 0.830
C3 0.627 -0.614 1.872
C4 -0.734 -0.431 1.240
C5 -1.152 -1.484 0.215
C6 -2.082 -0.732 -0.747
C7 -1.437 0.642 -0.892
C8 -0.355 0.677 -1.976
C9 0.250 2.023 -2.259
O10 -0.035 -0.324 -2.573
C11 -0.784 0.887 0.471
O12 -0.379 1.946 0.878
H13 3.562 -0.732 0.470
H14 3.118 0.209 1.912
H15 3.056 -1.568 1.954
H16 0.667 -1.541 2.456
H17 0.837 0.229 2.540
H18 -1.480 -0.351 2.037
H19 -1.633 -2.346 0.674
H20 -0.273 -1.825 -0.329
H21 -2.176 -1.237 -1.705
H22 -3.075 -0.623 -0.308
H23 -2.127 1.462 -1.091
H24 -0.493 2.640 -2.767
H25 1.121 1.907 -2.896
H26 0.507 2.528 -1.329